## Bond dissociation enthalpies of CC(N)c1ccncc1, computed (gas phase, 298.15 K, from a machine-learned potential, ±0.5 kcal/mol)

| bond | radicals formed | bond dissociation enthalpy (kcal/mol) |
| --- | --- | --- |
| C-C | methyl radical, [CH3] + N[CH]c1ccncc1 | 70.7 |
| C-N | C[CH]c1ccncc1 + amino radical, [NH2] | 75.0 |
| C-C | C[CH]N + [c]1ccncc1 | 95.7 |
| C-H | [CH2]C(N)c1ccncc1 + hydrogen atom, [H] | 102.4 |
| C-H | C[C](N)c1ccncc1 + hydrogen atom, [H] | 79.5 |
| N-H | CC([NH])c1ccncc1 + hydrogen atom, [H] | 101.3 |
| C-H | CC(N)c1[c]cncc1 + hydrogen atom, [H] | 113.0 |
| C-H | CC(N)c1c[c]ncc1 + hydrogen atom, [H] | 107.2 |